# Bonds broken and formed (computed, isolated molecules, 298.15 K, bond dissociation enthalpies in kcal/mol, machine-learned potential, ±0.6 kcal/mol)

CC(=O)OC(C)(C)CCc1ccccc1 + water, O -> CC(=O)OC(C)(C)CO + toluene, Cc1ccccc1: ΔH 10.9 kcal/mol
  broken: C-C in CC(=O)OC(C)(C)CCc1ccccc1 78.6, O-H in water, O 118.6
  formed: C-O in CC(=O)OC(C)(C)CO 96.8, C-H in toluene, Cc1ccccc1 89.5

N#CC(CCl)c1ccncc1 + chlorine, ClCl -> N#CC(Cl)CCl + Clc1ccncc1: ΔH -16.1 kcal/mol
  broken: C-C in N#CC(CCl)c1ccncc1 93.4, Cl-Cl in chlorine, ClCl 57.8
  formed: C-Cl in N#CC(Cl)CCl 71.3, C-Cl in Clc1ccncc1 96.0